# Geometry (calculated, gas phase, Å, at the energy minimum)

## CC[C@H]1CCC[C@H]1CN, C8H17N

Rotational constants (GHz): 1.826, 1.398, 0.937

26
C8H17N
C 0.856 -0.182 0.448
H 0.534 -0.283 3.211
H -2.395 1.299 -1.725
H -1.182 -0.732 -1.372
H 1.537 0.475 1.002
C -0.108 -0.973 2.663
H -0.284 -1.841 3.297
C 0.332 1.560 -1.077
C 1.540 -0.566 -0.873
H 0.728 0.212 -2.742
C 1.238 0.587 -1.856
H -1.066 -0.477 2.505
C 0.534 -1.371 1.341
H 0.938 2.330 -0.597
C -1.507 -0.110 -0.535
H -0.384 2.075 -1.718
H -3.005 1.242 -0.226
H 1.463 -1.914 1.538
H 1.125 -1.505 -1.242
H -0.113 -2.069 0.806
H -1.861 -0.796 0.235
C -0.326 0.700 0.005
H 2.145 1.081 -2.201
H -0.689 1.318 0.831
H 2.609 -0.727 -0.734
N -2.661 0.666 -0.983

## OB(O)n1nnc(O/C(CSc2cnsc2)=N/c2cnno2)n1, C8H7BN8O4S2

Rotational constants (GHz): 0.445, 0.150, 0.128

30
C8H7BN8O4S2
N -3.385 -1.137 0.469
C -0.228 1.555 -0.683
H -0.487 -2.986 2.363
B -2.418 -2.920 1.893
S 1.762 -0.927 2.619
H -0.746 -0.388 -1.470
N 0.394 2.660 -0.634
H 2.360 0.987 1.211
O -1.339 -3.442 2.468
H -0.141 0.769 -2.659
N 2.371 3.260 -3.520
N 1.239 -2.288 1.854
N -1.361 -0.705 1.262
C -0.029 0.410 -1.639
N 3.019 3.896 -2.658
C 1.328 3.016 -1.573
H 2.811 4.298 -0.556
H 0.913 -2.873 -0.109
C 1.657 -0.799 0.121
N -2.371 -1.572 1.215
H -4.288 -3.072 1.413
O -1.161 1.425 0.309
C 2.426 3.805 -1.426
S 1.666 -0.252 -1.549
C 2.000 -0.029 1.209
O -3.599 -3.561 1.870
C 1.239 -2.082 0.552
O 1.236 2.652 -2.856
C -1.818 0.266 0.500
N -3.050 0.032 0.001

## CC(=O)C[C@H](Oc1ccccc1)c1ccccc1, C16H16O2

Rotational constants (GHz): 0.425, 0.381, 0.236

34
C16H16O2
C -2.666 -2.131 -0.341
C -1.799 -1.114 0.044
O 0.099 0.969 0.343
H -3.694 -1.898 -0.579
C -0.020 -2.719 0.254
C 1.547 0.803 2.744
O 2.716 0.582 2.516
C -0.471 -1.404 0.344
H 1.015 -2.946 0.479
C 0.113 2.968 -2.668
C 0.490 -0.204 2.323
H 0.386 2.574 2.743
H 1.916 2.699 3.659
C 0.970 0.801 -3.236
H -0.526 -4.753 -0.194
H 1.493 -0.546 0.473
C 1.074 2.060 3.415
H -0.156 3.976 -2.950
H 0.762 2.408 -4.642
C 0.630 2.090 -3.619
C 0.804 0.375 -1.918
C -2.213 -3.444 -0.425
H 0.750 -1.174 2.747
C -0.055 2.561 -1.355
H -2.146 -0.092 0.099
H -2.888 -4.232 -0.725
C 0.294 1.264 -0.978
C 0.475 -0.323 0.806
H -0.505 0.078 2.669
H 1.059 -0.639 -1.651
H 1.366 0.107 -3.963
H -0.451 3.230 -0.605
C -0.887 -3.736 -0.125
H 0.517 1.808 4.318

## c1ccc(CO[C@H]2CCc3c2ccc2ncccc32)nc1, C18H16N2O

Rotational constants (GHz): 0.818, 0.165, 0.145

37
C18H16N2O
C 0.605 1.233 -0.527
H 4.320 0.746 2.525
H -2.418 4.186 -4.280
C -1.646 1.059 -2.230
H -3.375 0.157 -3.172
N 2.311 0.312 2.447
C 3.944 -1.209 3.336
C -2.207 3.295 -3.701
C -0.870 2.248 -2.164
C 3.574 -0.003 2.759
H -1.199 -3.028 -0.013
H 3.197 -3.094 4.061
C -1.259 -0.039 -1.428
H -0.684 -0.234 3.246
H -2.811 -1.353 -0.734
C -0.010 -1.226 0.191
H -0.061 0.788 1.941
N -1.162 3.354 -2.907
O -0.645 -1.156 1.472
C -1.901 -1.398 -1.337
H 1.459 1.284 0.136
H -3.884 2.197 -4.511
C -0.809 -2.229 -0.639
H -0.151 -2.664 -1.392
C -0.171 0.055 -0.594
H 0.821 3.230 -1.287
C 1.640 -1.827 3.297
C -3.042 2.164 -3.836
C 0.256 2.309 -1.304
H 1.036 -1.517 0.322
C 2.951 -2.143 3.611
H -2.171 -1.805 -2.311
H 0.831 -2.520 3.484
H 4.982 -1.408 3.561
C -0.055 -0.220 2.357
C -2.760 1.045 -3.099
C 1.363 -0.588 2.719

## COc1cccc(S(=O)(=O)NCF)c1, C8H10FNO3S

Rotational constants (GHz): 0.890, 0.472, 0.386

24
C8H10FNO3S
H 2.029 -1.156 -2.318
H 1.422 2.753 -0.257
H -2.179 -0.676 3.066
S -0.534 -1.733 -1.388
N 0.939 -2.428 -1.146
C -1.220 0.993 2.143
O -0.386 -0.927 -2.555
C -1.668 -0.315 2.185
O -1.468 -2.804 -1.306
H 0.944 -3.115 -0.407
C -0.367 0.650 -0.090
C -1.475 -1.166 1.098
O -0.184 2.778 1.057
C -0.823 -0.665 -0.017
F 2.468 -0.836 -0.383
H -1.366 1.664 2.977
C 2.142 -1.728 -1.403
H 0.120 0.991 -0.989
H -1.840 -2.182 1.102
C 0.490 3.292 -0.079
C -0.571 1.482 1.004
H 2.960 -2.439 -1.473
H 0.706 4.330 0.148
H -0.139 3.236 -0.968

## CC/C=C/C=C\[Si](C)(C)C, C9H18Si

Rotational constants (GHz): 1.914, 0.521, 0.472

28
C9H18Si
H -1.993 0.902 -2.117
C 1.002 -3.331 0.087
H -0.698 -0.272 -1.910
H -0.494 1.071 -3.034
C -0.909 0.787 -2.066
H -1.621 3.828 -1.131
H 0.175 -0.898 0.186
C 0.271 -3.372 1.418
H 1.807 -2.596 0.102
C -0.985 0.283 1.600
H 2.130 1.893 -1.564
C -0.989 1.460 0.942
H 0.325 -3.070 -0.727
H 2.099 2.196 0.175
C -0.343 -0.936 1.137
H 0.961 -3.684 2.208
C -0.367 -2.082 1.831
H 1.923 0.554 -0.435
H -1.520 2.272 1.433
Si -0.191 1.849 -0.703
H -1.495 0.202 2.557
H -0.502 -4.146 1.391
C 1.661 1.596 -0.624
H 1.440 -4.301 -0.140
C -0.547 3.645 -1.073
H -0.106 3.944 -2.025
H -0.139 4.294 -0.297
H -0.895 -2.091 2.781